**Effects of one substituent, calculated (gas phase, 298.15 K, ±0.6 kcal/mol)**

**Bond dissociation enthalpy**

substituent      molecule                          product                                   bond dissociation enthalpy (kcal/mol)
nitro            O=CCNC(=O)c1cccc([N+](=O)[O-])c1  O=CCNC(=O)c1[c]c([N+](=O)[O-])ccc1 + [H]  114.0
amino            Nc1cccc(C(=O)NCC=O)c1             Nc1[c]c(C(=O)NCC=O)ccc1 + [H]             112.3
vinyl            C=Cc1cccc(C(=O)NCC=O)c1           C=Cc1[c]c(C(=O)NCC=O)ccc1 + [H]           110.5
fluoro           O=CCNC(=O)c1cccc(F)c1             O=CCNC(=O)c1[c]c(F)ccc1 + [H]             114.1
isopropyl        CC(C)c1cccc(C(=O)NCC=O)c1         CC(C)c1[c]c(C(=O)NCC=O)ccc1 + [H]         110.4
chloro           O=CCNC(=O)c1cccc(Cl)c1            O=CCNC(=O)c1[c]c(Cl)ccc1 + [H]            112.9
aminomethyl      NCc1cccc(C(=O)NCC=O)c1            NCc1[c]c(C(=O)NCC=O)ccc1 + [H]            111.1
methylthio       CSc1cccc(C(=O)NCC=O)c1            CSc1[c]c(C(=O)NCC=O)ccc1 + [H]            112.4
methoxycarbonyl  COC(=O)c1cccc(C(=O)NCC=O)c1       COC(=O)c1[c]c(C(=O)NCC=O)ccc1 + [H]       112.0
tert-butyl       CC(C)(C)c1cccc(C(=O)NCC=O)c1      CC(C)(C)c1[c]c(C(=O)NCC=O)ccc1 + [H]      109.8
dimethylamino    CN(C)c1cccc(C(=O)NCC=O)c1         CN(C)c1[c]c(C(=O)NCC=O)ccc1 + [H]         110.2
H                O=CCNC(=O)c1ccccc1                O=CCNC(=O)c1[c]cccc1 + [H]                111.0
formyl           O=CCNC(=O)c1cccc(C=O)c1           O=CCNC(=O)c1[c]c(C=O)ccc1 + [H]           112.0
bromo            O=CCNC(=O)c1cccc(Br)c1            O=CCNC(=O)c1[c]c(Br)ccc1 + [H]            112.5
mercapto         O=CCNC(=O)c1cccc(S)c1             O=CCNC(=O)c1[c]c(S)ccc1 + [H]             112.2
phenyl           O=CCNC(=O)c1cccc(-c2ccccc2)c1     O=CCNC(=O)c1[c]c(-c2ccccc2)ccc1 + [H]     110.9
cyclopropyl      O=CCNC(=O)c1cccc(C2CC2)c1         O=CCNC(=O)c1[c]c(C2CC2)ccc1 + [H]         112.9
ethyl            CCc1cccc(C(=O)NCC=O)c1            CCc1[c]c(C(=O)NCC=O)ccc1 + [H]            110.9
trifluoromethyl  O=CCNC(=O)c1cccc(C(F)(F)F)c1      O=CCNC(=O)c1[c]c(C(F)(F)F)ccc1 + [H]      112.6
hydroxymethyl    O=CCNC(=O)c1cccc(CO)c1            O=CCNC(=O)c1[c]c(CO)ccc1 + [H]            111.5

**Proton affinity**

substituent     molecule                product                     proton affinity (kcal/mol)
acetyl          CC(=O)c1ccnc(Cl)n1      CC(=O)c1ccnc(Cl)[nH+]1      208.5
dimethylamino   CN(C)c1ccnc(Cl)n1       CN(C)c1ccnc(Cl)[nH+]1       220.1
2-furyl         Clc1nccc(-c2ccco2)n1    Clc1nccc(-c2ccco2)[nH+]1    216.2
vinyl           C=Cc1ccnc(Cl)n1         C=Cc1ccnc(Cl)[nH+]1         211.8
hydroxymethyl   OCc1ccnc(Cl)n1          OCc1ccnc(Cl)[nH+]1          214.4
phenyl          Clc1nccc(-c2ccccc2)n1   Clc1nccc(-c2ccccc2)[nH+]1   216.0
methoxy         COc1ccnc(Cl)n1          COc1ccnc(Cl)[nH+]1          209.6
bromo           Clc1nccc(Br)n1          Clc1nccc(Br)[nH+]1          203.7
methylsulfonyl  CS(=O)(=O)c1ccnc(Cl)n1  CS(=O)(=O)c1ccnc(Cl)[nH+]1  202.2
ethyl           CCc1ccnc(Cl)n1          CCc1ccnc(Cl)[nH+]1          213.4
mercapto        Sc1ccnc(Cl)n1           Sc1ccnc(Cl)[nH+]1           206.9
ethynyl         C#Cc1ccnc(Cl)n1         C#Cc1ccnc(Cl)[nH+]1         209.5
isopropyl       CC(C)c1ccnc(Cl)n1       CC(C)c1ccnc(Cl)[nH+]1       214.3